Conformers of OC/N=C/C=C/[C@H]1CO1, calculated (gas phase, atoms numbered as in the SMILES, hydrogens last, ±0.1 kcal/mol)

| conformer | shape | ΔE (kcal/mol) |
| --- | --- | --- |
| 1 | H10-O1-C2-N3 80°; O1-C2-N3-C4 4°; N3-C4-C5-C6 -179°; C5-C6-C7-C8 -67° | 0.00 |
| 2 | H10-O1-C2-N3 47°; O1-C2-N3-C4 130°; N3-C4-C5-C6 -180°; C5-C6-C7-C8 151° | 0.00 |
| 3 | H10-O1-C2-N3 -48°; O1-C2-N3-C4 -129°; N3-C4-C5-C6 179°; C5-C6-C7-C8 150° | 0.06 |
| 4 | H10-O1-C2-N3 -178°; O1-C2-N3-C4 1°; N3-C4-C5-C6 -180°; C5-C6-C7-C8 38° | 2.58 |
| 5 | H10-O1-C2-N3 180°; O1-C2-N3-C4 -1°; N3-C4-C5-C6 -10°; C5-C6-C7-C8 -70° | 3.22 |